Proton affinities (calculated, gas phase, 298.15 K, from a machine-learned potential, ±0.6 kcal/mol):

CC(C)c1cccc(NC[N+](=O)[O-])c1:

ion formed	atom	proton affinity (kcal/mol)
CC(C)c1cccc([NH2+]C[N+](=O)[O-])c1	N	203.9

CCCNc1cccc(Br)c1:

ion formed	atom	proton affinity (kcal/mol)
CCC[NH2+]c1cccc(Br)c1	N	217.8